Conformers, calculated (isolated molecules, atoms numbered as in the SMILES, hydrogens last, from a machine-learned potential, ±0.1 kcal/mol)

C[S@@](=O)[C@H](O)/C=C/C(=O)c1ccc([N+](=O)[O-])cc1

conformer: shape | energy above the lowest (kcal/mol)
1: C1-S2-C4-O5 -75°; S2-C4-O5-H23 -30°; S2-C4-C6-C7 108°; C6-C7-C8-O9 -15°; C7-C8-C10-C11 -19°; hydrogen bond O5-H···O3 1.90 Å | 0.00
2: C1-S2-C4-O5 -76°; S2-C4-O5-H23 -30°; S2-C4-C6-C7 112°; C6-C7-C8-O9 8°; C7-C8-C10-C11 -163°; hydrogen bond O5-H···O3 1.90 Å | 0.10
3: C1-S2-C4-O5 -72°; S2-C4-O5-H23 -35°; S2-C4-C6-C7 117°; C6-C7-C8-O9 -149°; C7-C8-C10-C11 34°; hydrogen bond O5-H···O3 1.98 Å | 1.03
4: C1-S2-C4-O5 -158°; S2-C4-O5-H23 44°; S2-C4-C6-C7 109°; C6-C7-C8-O9 10°; C7-C8-C10-C11 16°; hydrogen bond O5-H···O3 2.14 Å | 1.08
5: C1-S2-C4-O5 -159°; S2-C4-O5-H23 44°; S2-C4-C6-C7 108°; C6-C7-C8-O9 -11°; C7-C8-C10-C11 165°; hydrogen bond O5-H···O3 2.15 Å | 1.14

C[S@@](=O)[C@@H](O)/C=C/C(=O)c1ccco1

1: C1-S2-C4-O5 -71°; S2-C4-O5-H19 -36°; S2-C4-C6-C7 -119°; C6-C7-C8-O9 -4°; C7-C8-C10-C11 -179°; hydrogen bond O5-H···O3 1.99 Å | 0.00
2: C1-S2-C4-O5 -72°; S2-C4-O5-H19 -36°; S2-C4-C6-C7 90°; C6-C7-C8-O9 5°; C7-C8-C10-C11 179°; hydrogen bond O5-H···O3 2.00 Å | 0.76
3: C1-S2-C4-O5 -72°; S2-C4-O5-H19 -35°; S2-C4-C6-C7 93°; C6-C7-C8-O9 10°; C7-C8-C10-C11 180°; hydrogen bond O5-H···O3 1.99 Å | 0.79
4: C1-S2-C4-O5 -72°; S2-C4-O5-H19 -35°; S2-C4-C6-C7 -119°; C6-C7-C8-O9 -7°; C7-C8-C10-C11 0°; hydrogen bond O5-H···O3 1.99 Å | 0.88
5: C1-S2-C4-O5 -71°; S2-C4-O5-H19 -36°; S2-C4-C6-C7 -121°; C6-C7-C8-O9 152°; C7-C8-C10-C11 168°; hydrogen bond O5-H···O3 2.01 Å | 2.27

C[S@@](=O)[C@@H](O)/C=C\C(=O)c1ccco1

1: C1-S2-C4-O5 -71°; S2-C4-O5-H19 -36°; S2-C4-C6-C7 82°; C6-C7-C8-O9 -12°; C7-C8-C10-C11 -179°; hydrogen bond O5-H···O3 1.98 Å | 0.00
2: C1-S2-C4-O5 -71°; S2-C4-O5-H19 -36°; S2-C4-C6-C7 83°; C6-C7-C8-O9 -14°; C7-C8-C10-C11 -1°; hydrogen bond O5-H···O3 1.98 Å | 1.34
3: C1-S2-C4-O5 61°; S2-C4-O5-H19 85°; S2-C4-C6-C7 -99°; C6-C7-C8-O9 1°; C7-C8-C10-C11 -178°; hydrogen bond O5-H···O9 1.67 Å | 1.64

C[S@@](=O)[C@H](O)/C=C/C(=O)c1ccco1

1: C1-S2-C4-O5 -75°; S2-C4-O5-H19 -32°; S2-C4-C6-C7 111°; C6-C7-C8-O9 -2°; C7-C8-C10-C11 -178°; hydrogen bond O5-H···O3 1.93 Å | 0.00
2: C1-S2-C4-O5 -75°; S2-C4-O5-H19 -32°; S2-C4-C6-C7 114°; C6-C7-C8-O9 3°; C7-C8-C10-C11 -180°; hydrogen bond O5-H···O3 1.93 Å | 0.03
3: C1-S2-C4-O5 -76°; S2-C4-O5-H19 -30°; S2-C4-C6-C7 114°; C6-C7-C8-O9 2°; C7-C8-C10-C11 0°; hydrogen bond O5-H···O3 1.91 Å | 0.93
4: C1-S2-C4-O5 -158°; S2-C4-O5-H19 44°; S2-C4-C6-C7 110°; C6-C7-C8-O9 3°; C7-C8-C10-C11 -179°; hydrogen bond O5-H···O3 2.15 Å | 0.94
5: C1-S2-C4-O5 -74°; S2-C4-O5-H19 -33°; S2-C4-C6-C7 -111°; C6-C7-C8-O9 1°; C7-C8-C10-C11 -180°; hydrogen bond O5-H···O3 1.95 Å | 1.50

C[S@@](=O)[C@H](O)/C=C\C(=O)c1ccco1

1: C1-S2-C4-O5 -87°; S2-C4-O5-H19 -20°; S2-C4-C6-C7 -74°; C6-C7-C8-O9 8°; C7-C8-C10-C11 -180°; hydrogen bond O5-H···O3 1.82 Å | 0.00
2: C1-S2-C4-O5 -88°; S2-C4-O5-H19 -19°; S2-C4-C6-C7 -73°; C6-C7-C8-O9 8°; C7-C8-C10-C11 2°; hydrogen bond O5-H···O3 1.81 Å | 1.07
3: C1-S2-C4-O5 -147°; S2-C4-O5-H19 37°; S2-C4-C6-C7 -104°; C6-C7-C8-O9 17°; C7-C8-C10-C11 179°; hydrogen bond O5-H···O3 1.97 Å | 2.89
4: C1-S2-C4-O5 -148°; S2-C4-O5-H19 37°; S2-C4-C6-C7 -107°; C6-C7-C8-O9 22°; C7-C8-C10-C11 2°; hydrogen bond O5-H···O3 1.98 Å | 3.99

C[S@@](=O)[C@@H](O)/C=C/C(N)=O

1: C1-S2-C4-O5 -72°; S2-C4-O5-H15 -35°; S2-C4-C6-C7 -119°; C6-C7-C8-N9 176°; C7-C8-N9-H18 -175°; hydrogen bond O5-H···O3 1.98 Å | 0.00
2: C1-S2-C4-O5 -72°; S2-C4-O5-H15 -35°; S2-C4-C6-C7 92°; C6-C7-C8-N9 -175°; C7-C8-N9-H18 9°; hydrogen bond O5-H···O3 2.00 Å | 1.19
3: C1-S2-C4-O5 -70°; S2-C4-O5-H15 -36°; S2-C4-C6-C7 -114°; C6-C7-C8-N9 30°; C7-C8-N9-H18 25°; hydrogen bond O5-H···O3 2.01 Å | 2.37
4: C1-S2-C4-O5 -72°; S2-C4-O5-H15 -35°; S2-C4-C6-C7 91°; C6-C7-C8-N9 -25°; C7-C8-N9-H18 -24°; hydrogen bond O5-H···O3 1.98 Å | 2.61